# Isomers, computed (isolated molecules, 298.15 K)

## C11H20BN3O3S (±0.013 eV)

isomer: enthalpy above the lowest of these (eV)
C[C@H]1N[C@@H](CCCc2nc(B(O)O)ns2)CC[C@@H]1O: 0.000
C[C@H]1N[C@H](CCCc2nc(B(O)O)ns2)CC[C@@H]1O: 0.003
C[C@H]1N[C@@H](CCCc2nc(B(O)O)ns2)CC[C@H]1O: 0.039
C[C@H]1N[C@H](CCCc2nc(B(O)O)ns2)CC[C@H]1O: 0.064

## C5H9ClO2 (±0.008 eV)

CO/C=C(\O)CCCl: 0.000
CO/C=C(/O)CCCl: 0.172

## C3H6N2O5S (±0.02 eV)

CS(=O)(=O)NC(=O)NC(=O)O: 0.000
O=CCS(=O)(=O)NC[N+](=O)[O-]: 4.681
O=CCNS(=O)(=O)C[N+](=O)[O-]: 4.960
CS(=O)(=O)C/C(=N\O)[N+](=O)[O-]: 6.289

## C12H10O3S (±0.011 eV)

O=C(/C=C/c1cccs1)OCc1ccco1: 0.000
O=C(/C=C\c1cccs1)OCc1ccco1: 0.185

## C10H12O2 (±0.01 eV)

c1coc([C@H]2O[C@@H]2C2CCC2)c1: 0.000
c1coc([C@H]2O[C@H]2C2CCC2)c1: 0.055

## C11H10N2O2 (±0.03 eV)

CC(=O)c1c[nH]c2cc(C(N)=O)ccc12: 0.000
CC(=O)Nc1ccc2c(C=O)c[nH]c2c1: 0.399
O=C(O)Cc1cc(-c2ccccc2)n[nH]1: 0.683
O=C(O)c1cc(Cc2ccccc2)n[nH]1: 0.772
COC(=O)c1cc(-c2ccccc2)n[nH]1: 1.113
c1ccc(Oc2cc([C@H]3CO3)n[nH]2)cc1: 3.276

## C9H13N5S (±0.011 eV)

CS[C@]1(/C=N/c2ncncn2)CCCN1: 0.000
CS[C@]1(/C=N\c2ncncn2)CCCN1: 0.075

## C8H18ClNOSi (±0.02 eV)

CN(CCCl)C(=O)C[Si](C)(C)C: 0.000
CO/C(CCCl)=N/C[Si](C)(C)C: 0.972